## Calculated conformers (gas phase, atoms numbered as in the SMILES, hydrogens last, ±0.004 eV)

### CP(C)/C=C\OCc1ccc(C#N)cc1

conformer,shape,ΔE (eV)
1,C1-P2-C4-C5 73°; C4-C5-O6-C7 151°; C5-O6-C7-C8 -72°; O6-C7-C8-C9 -22°,0.000
2,C1-P2-C4-C5 175°; C4-C5-O6-C7 151°; C5-O6-C7-C8 -71°; O6-C7-C8-C9 157°,0.000
3,C1-P2-C4-C5 144°; C4-C5-O6-C7 5°; C5-O6-C7-C8 72°; O6-C7-C8-C9 -160°,0.006

### 2-carbamoylfuran, NC(=O)c1ccco1

conformer,shape,ΔE (eV)
1,H9-N1-C2-O3 180°; N1-C2-C4-C5 -180°,0.000
2,H9-N1-C2-O3 -159°; N1-C2-C4-C5 11°,0.146

### O=[N+]([O-])c1ncncc1O[C@@H]1CO[C@@H]2CCCC[C@@H]21

conformer,shape,ΔE (eV)
1,O1-N2-C4-N5 80°; C8-C9-O10-C11 6°; C9-O10-C11-C12 -173°; O13 on C14 axial; C11 on C19 equatorial,0.000
2,O1-N2-C4-N5 -87°; C8-C9-O10-C11 5°; C9-O10-C11-C12 -171°; O13 on C14 axial; C11 on C19 equatorial,0.002
3,O1-N2-C4-N5 76°; C8-C9-O10-C11 4°; C9-O10-C11-C12 -74°; O13 on C14 axial; C11 on C19 equatorial,0.027
4,O1-N2-C4-N5 60°; C8-C9-O10-C11 -130°; C9-O10-C11-C12 -175°; O13 on C14 axial; C11 on C19 equatorial,0.104

### O=[N+]([O-])c1ncncc1O[C@@H]1CO[C@H]2CCCC[C@@H]21

conformer,shape,ΔE (eV)
1,O1-N2-C4-N5 73°; C8-C9-O10-C11 6°; C9-O10-C11-C12 -77°; O13 on C14 equatorial; C11 on C19 equatorial,0.000
2,O1-N2-C4-N5 -79°; C8-C9-O10-C11 -2°; C9-O10-C11-C12 -73°; O13 on C14 equatorial; C11 on C19 equatorial,0.000
3,O1-N2-C4-N5 -105°; C8-C9-O10-C11 16°; C9-O10-C11-C12 -166°; O13 on C14 equatorial; C11 on C19 equatorial,0.019
4,O1-N2-C4-N5 73°; C8-C9-O10-C11 10°; C9-O10-C11-C12 -163°; O13 on C14 equatorial; C11 on C19 equatorial,0.020

### O=[N+]([O-])c1ncncc1O[C@@H]1CO[C@H]2CCCC[C@H]21

conformer,shape,ΔE (eV)
1,O1-N2-C4-N5 90°; C8-C9-O10-C11 2°; C9-O10-C11-C12 -172°; O13 on C14 axial; C11 on C19 equatorial,0.000
2,O1-N2-C4-N5 -74°; C8-C9-O10-C11 -2°; C9-O10-C11-C12 -72°; O13 on C14 axial; C11 on C19 equatorial,0.015
3,O1-N2-C4-N5 -104°; C8-C9-O10-C11 54°; C9-O10-C11-C12 -175°; O13 on C14 axial; C11 on C19 equatorial,0.034

### O=C(O[C@@H]1CSCO1)[C@@H]1CCC[C@@H]2CNCC[C@H]2S1

conformer,shape,ΔE (eV)
1,O1-C2-O3-C4 0°; C2-O3-C4-C5 -79°; O1-C2-C9-C10 131°; C12 on C13 equatorial; S19 on C18 equatorial,0.000
2,O1-C2-O3-C4 4°; C2-O3-C4-C5 -158°; O1-C2-C9-C10 119°; C12 on C13 equatorial; S19 on C18 equatorial,0.049
3,O1-C2-O3-C4 2°; C2-O3-C4-C5 -159°; O1-C2-C9-C10 -121°; C12 on C13 equatorial; S19 on C18 equatorial,0.092
4,O1-C2-O3-C4 -1°; C2-O3-C4-C5 -81°; O1-C2-C9-C10 -125°; C12 on C13 equatorial; S19 on C18 equatorial,0.123